## Effects of one substituent (computed, isolated molecules, 298.15 K, ±2 kJ/mol)

### Deprotonation enthalpy

substituent,molecule,product,deprotonation enthalpy (kJ/mol)
bromo,NCCNC(=O)NCBr,NCC[N-]C(=O)NCBr,1439.9
chloro,NCCNC(=O)NCCl,NCC[N-]C(=O)NCCl,1453.6
methylsulfonyl,CS(=O)(=O)CNC(=O)NCCN,CS(=O)(=O)CNC(=O)[N-]CCN,1458.4
carbamoyl,NCCNC(=O)NCC(N)=O,NCC[N-]C(=O)NCC(N)=O,1460.1
mercapto,NCCNC(=O)NCS,NCC[N-]C(=O)NCS,1460.8
trifluoromethyl,NCCNC(=O)NCC(F)(F)F,NCC[N-]C(=O)NCC(F)(F)F,1465.3
hydroxy,NCCNC(=O)NCO,NCC[N-]C(=O)NCO,1475.8
phenyl,NCCNC(=O)NCc1ccccc1,NCC[N-]C(=O)NCc1ccccc1,1480.9
methoxy,COCNC(=O)NCCN,COCNC(=O)[N-]CCN,1481.2
ethynyl,C#CCNC(=O)NCCN,C#CCNC(=O)[N-]CCN,1481.4
amino,NCCNC(=O)NCN,NCC[N-]C(=O)NCN,1483.4
ethyl,CCCNC(=O)NCCN,CCCNC(=O)[N-]CCN,1492.0

### Proton affinity

substituent,molecule,product,proton affinity (kJ/mol)
silyl,O=P(O)(O)OC[SiH3],O=P(O)([OH2+])OC[SiH3],715.6
4-cyanophenyl,N#Cc1ccc(COP(=O)(O)O)cc1,N#Cc1ccc(COP(=O)(O)[OH2+])cc1,725.4
cyclobutyl,O=P(O)(O)OCC1CCC1,O=P(O)([OH2+])OCC1CCC1,725.5
trimethylsilyl,C[Si](C)(C)COP(=O)(O)O,C[Si](C)(C)COP(=O)(O)[OH2+],728.8
mercapto,O=P(O)(O)OCS,O=P(O)([OH2+])OCS,740.3
cyclopropyl,O=P(O)(O)OCC1CC1,O=P(O)([OH2+])OCC1CC1,742.8
chloromethyl,O=P(O)(O)OCCCl,O=P(O)([OH2+])OCCCl,745.5
fluoromethyl,O=P(O)(O)OCCF,O=P(O)([OH2+])OCCF,745.6
4-fluorophenyl,O=P(O)(O)OCc1ccc(F)cc1,O=P(O)([OH2+])OCc1ccc(F)cc1,748.2
propynyl,CC#CCOP(=O)(O)O,CC#CCOP(=O)(O)[OH2+],751.4
phenoxy,O=P(O)(O)OCOc1ccccc1,O=P(O)([OH2+])OCOc1ccccc1,755.9
propargyl,C#CCCOP(=O)(O)O,C#CCCOP(=O)(O)[OH2+],759.2

substituent,molecule,product,proton affinity (kJ/mol)
cyano,CCc1cnc(C#N)cn1,CCc1c[nH+]c(C#N)cn1,842.0
fluoro,CCc1cnc(F)cn1,CCc1c[nH+]c(F)cn1,851.7
chloro,CCc1cnc(Cl)cn1,CCc1c[nH+]c(Cl)cn1,872.0
methylsulfonyl,CCc1cnc(S(C)(=O)=O)cn1,CCc1c[nH+]c(S(C)(=O)=O)cn1,873.6
methoxy,CCc1cnc(OC)cn1,CCc1c[nH+]c(OC)cn1,902.7
methylthio,CCc1cnc(SC)cn1,CCc1c[nH+]c(SC)cn1,908.4
acetoxy,CCc1cnc(OC(C)=O)cn1,CCc1c[nH+]c(OC(C)=O)cn1,912.5
amino,CCc1cnc(N)cn1,CCc1c[nH+]c(N)cn1,919.3
ethyl,CCc1cnc(CC)cn1,CCc1c[nH+]c(CC)cn1,919.5
isopropyl,CCc1cnc(C(C)C)cn1,CCc1c[nH+]c(C(C)C)cn1,923.3
tert-butyl,CCc1cnc(C(C)(C)C)cn1,CCc1c[nH+]c(C(C)(C)C)cn1,930.8
aminomethyl,CCc1cnc(CN)cn1,CCc1c[nH+]c(CN)cn1,951.4